Calculated reaction enthalpies from bond strengths (gas phase, 298.15 K, bond dissociation enthalpies in kJ/mol, machine-learned potential, ±2 kJ/mol):

CCn1nnc(C=O)n1 + methane (C) → Cn1nnc(C=O)n1 + ethane (CC)
Broken: N-C in CCn1nnc(C=O)n1 438.4, C-H in methane (C) 438.0
Formed: N-C in Cn1nnc(C=O)n1 432.3, C-H in ethane (CC) 422.8
ΔH = 876.4 - 855.1 = 21.3 kJ/mol